Relaxed molecules, computed positions (Å). Atoms in no particular order

H1: at (-0.64, -1.77, -0.23)
C2: at (-2.96, 1.67, 1.64)
H3: at (4.27, 0.22, -3.04)
H4: at (1.57, -1.69, -1.39)
N5: at (3.51, -0.39, -2.82)
C6: at (1.47, -0.61, -1.53)
H7: at (2.74, 1.10, -1.59)
H8: at (-3.57, 1.47, 3.69)
C9: at (-2.36, -0.18, 3.06)
H10: at (-1.15, -1.70, 2.15)
O11: at (0.78, -0.33, -2.73)
H12: at (3.90, -1.32, -2.72)
O13: at (1.35, -0.33, 0.81)
H14: at (1.47, -0.35, -3.41)
C15: at (-0.76, -0.69, -0.35)
C16: at (-1.59, -0.12, 0.76)
C17: at (-1.65, -0.75, 2.01)
H18: at (0.80, -0.07, 1.55)
H19: at (-2.41, -0.68, 4.01)
C20: at (0.63, -0.07, -0.39)
C21: at (2.85, 0.02, -1.57)
H22: at (0.53, 1.02, -0.53)
H23: at (-1.23, -0.52, -1.32)
C24: at (-3.02, 1.03, 2.88)
C25: at (-2.25, 1.10, 0.60)
H26: at (3.41, -0.25, -0.67)
H27: at (-2.21, 1.59, -0.36)
H28: at (-3.47, 2.61, 1.49)

SMILES: NC[C@H](O)[C@H](O)Cc1ccccc1


H1: at (1.34, -0.11, -3.26)
C2: at (-1.43, 0.53, 2.23)
C3: at (0.96, 0.82, 2.04)
C4: at (0.92, -2.76, -0.87)
C5: at (0.08, -3.31, 0.00)
C6: at (0.93, 0.25, 0.78)
C7: at (0.50, 0.56, -3.14)
H8: at (-1.23, 1.02, -2.06)
H9: at (-1.20, -1.39, -1.27)
H10: at (-2.39, -0.38, 0.54)
F11: at (0.00, 0.57, 5.07)
H12: at (0.36, 1.31, -5.14)
H13: at (1.84, 0.14, 0.21)
C14: at (-0.18, 1.52, 4.15)
C15: at (-0.39, 0.35, -2.17)
H16: at (0.29, -4.31, 0.36)
H17: at (1.81, -3.27, -1.21)
C18: at (-0.22, 0.96, 2.77)
H19: at (1.89, 1.15, 2.47)
H20: at (-0.80, -2.82, 0.39)
F21: at (0.81, 2.41, 4.31)
C22: at (-1.45, -0.04, 0.96)
F23: at (-0.71, 2.46, -3.89)
F24: at (-1.32, 2.15, 4.47)
O25: at (0.84, -1.54, -1.46)
H26: at (1.29, 2.33, -4.03)
C27: at (-0.31, -0.76, -1.17)
H28: at (-2.34, 0.64, 2.79)
C29: at (-0.27, -0.19, 0.23)
C30: at (0.41, 1.69, -4.11)

SMILES: C=CO[C@H](/C=C/CF)c1ccc(C(F)(F)F)cc1